Relaxed molecules, calculated positions (Å). Atoms in the order of the SMILES, hydrogens last

{"atoms": ["O", "C", "O", "C", "C", "O", "C", "O", "C", "F", "F", "F", "H", "H", "H", "H", "H", "H", "H"],
 "positions": [[1.956, 0.048, -2.056], [1.516, 1.15, -1.859], [2.216, 2.271, -2.115], [0.137, 1.459, -1.342], [-0.48, 0.255, -0.678], [0.23, 0.035, 0.538], [0.274, -1.281, 0.929], [-1.018, -1.82, 1.257], [-1.634, -1.307, 2.335], [-2.164, -0.104, 2.103], [-2.62, -2.123, 2.673], [-0.818, -1.179, 3.384], [3.066, 1.987, -2.472], [-0.47, 1.78, -2.191], [0.192, 2.298, -0.65], [-0.386, -0.621, -1.323], [-1.534, 0.426, -0.46], [0.614, -1.936, 0.128], [0.923, -1.337, 1.797]]}

Bonds of each atom but hydrogen, with their lengths:
O1: C2 1.203
C2: O1 1.203, O3 1.346, C4 1.505
O3: C2 1.346, H13 0.965
C4: C2 1.505, C5 1.507, H14 1.092, H15 1.089
C5: C4 1.507, O6 1.425, H16 1.092, H17 1.090
O6: C5 1.425, C7 1.374
C7: O6 1.374, O8 1.438, H18 1.089, H19 1.085
O8: C7 1.438, C9 1.343
C9: O8 1.343, F10 1.335, F11 1.324, F12 1.335
F10: C9 1.335
F11: C9 1.324
F12: C9 1.335

Double bond: O1=C2

SMILES: O=C(O)CCOCOC(F)(F)F


{"atoms": ["C", "O", "C", "O", "C", "O", "C", "C", "F", "F", "H", "H", "H", "H", "H", "H", "H", "H"],
 "positions": [[2.905, 0.15, -1.898], [1.616, 0.741, -1.679], [1.026, 0.375, -0.534], [1.506, -0.381, 0.266], [-0.326, 1.052, -0.41], [-0.979, 0.752, 0.785], [-1.498, -0.558, 0.821], [-2.246, -0.697, 2.119], [-2.642, -1.99, 2.254], [-3.364, 0.067, 2.106], [3.584, 0.426, -1.096], [2.818, -0.932, -1.937], [3.248, 0.543, -2.848], [-0.171, 2.128, -0.44], [-0.927, 0.777, -1.284], [-0.702, -1.303, 0.795], [-2.196, -0.73, -0.005], [-1.652, -0.418, 2.987]]}

Bonds of each atom but hydrogen, with their lengths:
C1: O2 1.435, H11 1.086, H12 1.086, H13 1.084
O2: C1 1.435, C3 1.339
C3: O2 1.339, O4 1.201, C5 1.517
O4: C3 1.201
C5: C3 1.517, O6 1.394, H14 1.088, H15 1.096
O6: C5 1.394, C7 1.410
C7: O6 1.410, C8 1.505, H16 1.091, H17 1.095
C8: C7 1.505, F9 1.359, F10 1.354, H18 1.088
F9: C8 1.359
F10: C8 1.354

Double bond: C3=O4

SMILES: COC(=O)COCC(F)F


{"atoms": ["C", "C", "O", "C", "C", "N", "C", "C", "C", "C", "C", "F", "C", "C", "H", "H", "H", "H", "H", "H", "H", "H", "H", "H", "H", "H"],
 "positions": [[1.769, -0.457, -2.235], [1.397, 0.798, -1.493], [0.799, 1.709, -2.024], [1.797, 0.855, -0.033], [0.986, 1.851, 0.741], [0.715, 1.5, 2.144], [-0.389, 1.497, 1.174], [-0.987, 0.18, 0.819], [-1.77, 0.079, -0.332], [-2.319, -1.139, -0.715], [-2.068, -2.25, 0.071], [-2.592, -3.433, -0.294], [-1.296, -2.187, 1.216], [-0.755, -0.959, 1.585], [1.657, -0.31, -3.305], [2.787, -0.764, -1.996], [1.103, -1.255, -1.905], [1.694, -0.135, 0.41], [2.863, 1.102, 0.01], [1.159, 2.892, 0.505], [0.67, 2.336, 2.712], [-1.092, 2.321, 1.222], [-1.938, 0.956, -0.942], [-2.924, -1.236, -1.603], [-1.128, -3.079, 1.8], [-0.139, -0.875, 2.469]]}

Bonds of each atom but hydrogen, with their lengths:
C1: C2 1.505, H15 1.086, H16 1.090, H17 1.091
C2: C1 1.505, O3 1.212, C4 1.515
O3: C2 1.212
C4: C2 1.515, C5 1.500, H18 1.089, H19 1.095
C5: C4 1.500, N6 1.471, C7 1.484, H20 1.081
N6: C5 1.471, C7 1.470, H21 1.012
C7: C5 1.484, N6 1.470, C8 1.489, H22 1.084
C8: C7 1.489, C9 1.396, C14 1.392
C9: C8 1.396, C10 1.390, H23 1.081
C10: C9 1.390, C11 1.384, H24 1.079
C11: C10 1.384, F12 1.344, C13 1.382
F12: C11 1.344
C13: C11 1.382, C14 1.392, H25 1.079
C14: C8 1.392, C13 1.392, H26 1.081

Double bond: C2=O3
Aromatic bonds: C8:C9, C8:C14, C9:C10, C10:C11, C11:C13, C13:C14

SMILES: CC(=O)C[C@@H]1N[C@@H]1c1ccc(F)cc1